## Reaction energies (calculated, gas phase, 298.15 K, machine-learned potential, ±4 kJ/mol)

reaction	ΔH (kJ/mol)	ΔG (kJ/mol)	log10 K
COC(C)(C#Cc1nnc[nH]1)CS(C)(=O)=O + chlorine, ClCl -> COC(C)(C#Cc1nnc(Cl)[nH]1)CS(C)(=O)=O + hydrogen chloride, Cl	-101	-98	17.2
COC(C)(C#Cc1nnc[nH]1)CS(C)(=O)=O + chlorine, ClCl -> COC(C)(C#Cc1nnc[nH]1)CS(=O)(=O)CCl + hydrogen chloride, Cl	-80	-78	13.7
COC(C)(C)c1ccccc1C(C)c1ncc(N)cn1 + chlorine, ClCl -> COC(C)(CCl)c1ccccc1C(C)c1ncc(N)cn1 + hydrogen chloride, Cl	-120	-117	20.4
COC(C)(C)c1ccccc1C(C)c1ncc(N)cn1 + nitric acid, O[N+](=O)[O-] -> COC(C)(C)c1cc([N+](=O)[O-])ccc1C(C)c1ncc(N)cn1 + water, O	-132	-126	22.1